Calculated reaction enthalpies from bond strengths (isolated molecules, 298.15 K, bond dissociation enthalpies in kcal/mol, from a machine-learned potential, ±0.5 kcal/mol)

NC(=O)CC(=O)Br + methane, C -> CNC(=O)CC(=O)Br + hydrogen, [H][H]
Broken: N-H in NC(=O)CC(=O)Br 114.2, C-H in methane, C 104.7
Formed: N-C in CNC(=O)CC(=O)Br 97.3, H-H in hydrogen, [H][H] 104.1
ΔH = 218.9 - 201.4 = 17.5 kcal/mol

C#CCC1CN1 + water, O -> OCC1CN1 + acetylene, C#C
Broken: C-C in C#CCC1CN1 122.1, O-H in water, O 118.6
Formed: C-O in OCC1CN1 93.2, C-H in acetylene, C#C 133.2
ΔH = 240.7 - 226.4 = 14.3 kcal/mol

O=C(OC1CCCO1)c1cccnn1 + hydrogen bromide, Br -> BrC1CCCO1 + O=C(O)c1cccnn1
Broken: C-O in O=C(OC1CCCO1)c1cccnn1 92.6, Br-H in hydrogen bromide, Br 87.2
Formed: C-Br in BrC1CCCO1 69.6, O-H in O=C(O)c1cccnn1 113.9
ΔH = 179.8 - 183.5 = -3.7 kcal/mol

aminocyclopentane, NC1CCCC1 + chlorine, ClCl -> hydrogen chloride, Cl + NC1CCC(Cl)C1
Broken: H-C in aminocyclopentane, NC1CCCC1 96.6, Cl-Cl in chlorine, ClCl 57.8
Formed: H-Cl in hydrogen chloride, Cl 103.0, C-Cl in NC1CCC(Cl)C1 83.2
ΔH = 154.4 - 186.2 = -31.8 kcal/mol

C=CCCNC(=O)C(N)Cl + water, O -> vinyl alcohol, C=CO + CCNC(=O)C(N)Cl
Broken: C-C in C=CCCNC(=O)C(N)Cl 101.5, O-H in water, O 118.6
Formed: C-O in vinyl alcohol, C=CO 109.7, C-H in CCNC(=O)C(N)Cl 102.0
ΔH = 220.1 - 211.7 = 8.4 kcal/mol

CCCC(N)CC#N + methane, C -> acetonitrile, CC#N + CCCC(C)N
Broken: C-C in CCCC(N)CC#N 122.7, C-H in methane, C 104.7
Formed: C-C in acetonitrile, CC#N 122.3, C-H in CCCC(C)N 102.2
ΔH = 227.4 - 224.5 = 2.9 kcal/mol